Calculated tautomeric equilibria (isolated molecules, 298.15 K, ±2 kJ/mol)

tautomer A: tautomer B; ΔH (A to B) (kJ/mol); ΔG (A to B) (kJ/mol)
CC(O)=NCC(CN)CCBr: CC(=O)NCC(CN)CCBr; -42.1; -47.9
C=C(O)NCC(CN)CCBr: CC(=O)NCC(CN)CCBr; -112.0; -113.5
C=C(O)NCCC(C)CF: CC(=O)NCCC(C)CF; -107.1; -110.4
CC(O)=NCCC(C)CF: CC(=O)NCCC(C)CF; -58.9; -59.4
CC(O)=NCCC(CS(C)(=O)=O)C1CC1: CC(=O)NCCC(CS(C)(=O)=O)C1CC1; -53.5; -54.7
C=C(O)NCCC(CS(C)(=O)=O)C1CC1: CC(=O)NCCC(CS(C)(=O)=O)C1CC1; -112.8; -111.5